# Enthalpies of homolysis (calculated, isolated molecules, 298.15 K, some bonds left out, from a machine-learned potential, ±0.03 eV)

## COc1ccc2cc(O)oc2c1

bond	radicals formed	enthalpy of homolysis (eV)
C-H	COc1ccc2[c]c(O)oc2c1 + hydrogen atom ([H])	5.284
C-O	COc1ccc2c[c]oc2c1 + hydroxyl radical ([OH])	5.158
C-H	COc1[c]c2oc(O)cc2cc1 + hydrogen atom ([H])	4.994
C-H	COc1c[c]c2cc(O)oc2c1 + hydrogen atom ([H])	4.921
C-H	COc1[c]cc2cc(O)oc2c1 + hydrogen atom ([H])	4.906
C-O	methoxy radical (C[O]) + Oc1cc2cc[c]cc2o1	4.385
C-H	[CH2]Oc1ccc2cc(O)oc2c1 + hydrogen atom ([H])	4.219
O-H	COc1ccc2cc([O])oc2c1 + hydrogen atom ([H])	2.826
C-O	methyl radical ([CH3]) + [O]c1ccc2cc(O)oc2c1	2.567

## COc1ccc2cc(OC)oc2c1

bond	radicals formed	enthalpy of homolysis (eV)
C-H	COc1ccc2[c]c(OC)oc2c1 + hydrogen atom ([H])	5.245
C-H	COc1[c]c2oc(OC)cc2cc1 + hydrogen atom ([H])	4.998
C-H	COc1c[c]c2cc(OC)oc2c1 + hydrogen atom ([H])	4.915
C-H	COc1[c]cc2cc(OC)oc2c1 + hydrogen atom ([H])	4.910
C-O	COc1ccc2c[c]oc2c1 + methoxy radical (C[O])	4.776
C-O	methoxy radical (C[O]) + COc1cc2cc[c]cc2o1	4.387
C-H	[CH2]Oc1cc2ccc(OC)cc2o1 + hydrogen atom ([H])	4.304
C-H	[CH2]Oc1ccc2cc(OC)oc2c1 + hydrogen atom ([H])	4.220
C-O	methyl radical ([CH3]) + COc1cc2ccc([O])cc2o1	2.576
C-O	COc1ccc2cc([O])oc2c1 + methyl radical ([CH3])	1.884

## COc1ccc2cc(S)oc2c1

bond	radicals formed	enthalpy of homolysis (eV)
C-H	COc1ccc2[c]c(S)oc2c1 + hydrogen atom ([H])	5.223
C-H	COc1[c]cc2cc(S)oc2c1 + hydrogen atom ([H])	4.898
C-H	COc1c[c]c2cc(S)oc2c1 + hydrogen atom ([H])	4.892
C-O	methoxy radical (C[O]) + Sc1cc2cc[c]cc2o1	4.386
C-H	[CH2]Oc1ccc2cc(S)oc2c1 + hydrogen atom ([H])	4.206
C-S	COc1ccc2c[c]oc2c1 + sulfanyl radical ([SH])	4.087
S-H	COc1ccc2cc([S])oc2c1 + hydrogen atom ([H])	3.072

## CS(=O)(=O)c1cc2ccc(Br)cc2o1

bond	radicals formed	enthalpy of homolysis (eV)
C-H	CS(=O)(=O)c1[c]c2ccc(Br)cc2o1 + hydrogen atom ([H])	5.293
C-H	CS(=O)(=O)c1cc2ccc(Br)[c]c2o1 + hydrogen atom ([H])	5.063
C-H	CS(=O)(=O)c1cc2c[c]c(Br)cc2o1 + hydrogen atom ([H])	4.976
C-H	CS(=O)(=O)c1cc2[c]cc(Br)cc2o1 + hydrogen atom ([H])	4.949
C-H	[CH2]S(=O)(=O)c1cc2ccc(Br)cc2o1 + hydrogen atom ([H])	4.521
C-S	C[S](=O)=O + Brc1ccc2c[c]oc2c1	3.702
C-Br	CS(=O)(=O)c1cc2cc[c]cc2o1 + bromine atom ([Br])	3.541
C-S	methyl radical ([CH3]) + O=[S](=O)c1cc2ccc(Br)cc2o1	3.195

## CS(=O)(=O)c1cc2ccc(C#N)cc2o1

bond	radicals formed	enthalpy of homolysis (eV)
C-C	CS(=O)(=O)c1cc2cc[c]cc2o1 + [C]#N	5.762
C-H	CS(=O)(=O)c1[c]c2ccc(C#N)cc2o1 + hydrogen atom ([H])	5.305
C-H	CS(=O)(=O)c1cc2ccc(C#N)[c]c2o1 + hydrogen atom ([H])	5.091
C-H	CS(=O)(=O)c1cc2c[c]c(C#N)cc2o1 + hydrogen atom ([H])	5.000
C-H	CS(=O)(=O)c1cc2[c]cc(C#N)cc2o1 + hydrogen atom ([H])	4.971
C-H	[CH2]S(=O)(=O)c1cc2ccc(C#N)cc2o1 + hydrogen atom ([H])	4.526
C-S	C[S](=O)=O + N#Cc1ccc2c[c]oc2c1	3.668
C-S	methyl radical ([CH3]) + N#Cc1ccc2cc([S](=O)=O)oc2c1	3.209

## CS(=O)(=O)c1cc2ccc(C3CC3)cc2o1

bond	radicals formed	enthalpy of homolysis (eV)
C-H	CS(=O)(=O)c1[c]c2ccc(C3CC3)cc2o1 + hydrogen atom ([H])	5.280
C-H	CS(=O)(=O)c1cc2ccc(C3CC3)[c]c2o1 + hydrogen atom ([H])	4.957
C-H	CS(=O)(=O)c1cc2[c]cc(C3CC3)cc2o1 + hydrogen atom ([H])	4.933
C-C	CS(=O)(=O)c1cc2cc[c]cc2o1 + [CH]1CC1	4.878
C-H	CS(=O)(=O)c1cc2c[c]c(C3CC3)cc2o1 + hydrogen atom ([H])	4.857
C-H	CS(=O)(=O)c1cc2ccc(C3[CH]C3)cc2o1 + hydrogen atom ([H])	4.663
C-H	[CH2]S(=O)(=O)c1cc2ccc(C3CC3)cc2o1 + hydrogen atom ([H])	4.516
C-H	CS(=O)(=O)c1cc2ccc([C]3CC3)cc2o1 + hydrogen atom ([H])	4.159
C-S	C[S](=O)=O + [c]1cc2ccc(C3CC3)cc2o1	3.695
C-S	methyl radical ([CH3]) + O=[S](=O)c1cc2ccc(C3CC3)cc2o1	3.143

## CS(=O)(=O)c1cc2ccc(F)cc2o1

bond	radicals formed	enthalpy of homolysis (eV)
C-F	CS(=O)(=O)c1cc2cc[c]cc2o1 + fluorine atom ([F])	5.464
C-H	CS(=O)(=O)c1[c]c2ccc(F)cc2o1 + hydrogen atom ([H])	5.290
C-H	CS(=O)(=O)c1cc2ccc(F)[c]c2o1 + hydrogen atom ([H])	5.129
C-H	CS(=O)(=O)c1cc2c[c]c(F)cc2o1 + hydrogen atom ([H])	5.028
C-H	CS(=O)(=O)c1cc2[c]cc(F)cc2o1 + hydrogen atom ([H])	4.958
C-H	[CH2]S(=O)(=O)c1cc2ccc(F)cc2o1 + hydrogen atom ([H])	4.520
C-S	C[S](=O)=O + Fc1ccc2c[c]oc2c1	3.715
C-S	methyl radical ([CH3]) + O=[S](=O)c1cc2ccc(F)cc2o1	3.193

## CS(=O)(=O)c1cc2ccc(N)cc2o1

bond	radicals formed	enthalpy of homolysis (eV)
C-H	CS(=O)(=O)c1[c]c2ccc(N)cc2o1 + hydrogen atom ([H])	5.273
C-H	CS(=O)(=O)c1cc2ccc(N)[c]c2o1 + hydrogen atom ([H])	5.043
C-H	CS(=O)(=O)c1cc2c[c]c(N)cc2o1 + hydrogen atom ([H])	4.942
C-H	CS(=O)(=O)c1cc2[c]cc(N)cc2o1 + hydrogen atom ([H])	4.936
C-N	CS(=O)(=O)c1cc2cc[c]cc2o1 + amino radical ([NH2])	4.548
C-H	[CH2]S(=O)(=O)c1cc2ccc(N)cc2o1 + hydrogen atom ([H])	4.507
N-H	CS(=O)(=O)c1cc2ccc([NH])cc2o1 + hydrogen atom ([H])	3.926
C-S	C[S](=O)=O + Nc1ccc2c[c]oc2c1	3.763
C-S	methyl radical ([CH3]) + Nc1ccc2cc([S](=O)=O)oc2c1	3.168